Geometry and vibrations (computed, isolated molecules, Å, at the energy minimum)

O=C(O)c1cccc(C(=O)NCC2CC2)c1, C12H13NO3

29
O=C(O)c1cccc(C(=O)NCC2CC2)c1 C12H13NO3
O -3.0202 0.1386 -3.3026
C -2.2042 0.9911 -3.5492
O -2.1901 1.6597 -4.7195
C -1.1229 1.4151 -2.6273
C -0.1997 2.3993 -2.9724
C 0.7851 2.7637 -2.0612
C 0.8483 2.1489 -0.8184
C -0.0658 1.1520 -0.4747
C 0.0717 0.5323 0.8846
O 0.6930 1.0963 1.7720
N -0.5360 -0.6676 1.0559
C -0.4105 -1.4116 2.2974
C 0.7155 -2.4079 2.2803
C 2.1143 -1.9170 2.5168
C 1.4117 -2.7269 3.5722
C -1.0559 0.7933 -1.3820
H -2.9260 1.3062 -5.2339
H -0.2602 2.8755 -3.9391
H 1.5013 3.5298 -2.3204
H 1.5968 2.4272 -0.0908
H -0.8907 -1.1425 0.2460
H -0.2405 -0.6784 3.0838
H -1.3611 -1.9082 2.4944
H 0.5997 -3.2268 1.5818
H 2.2319 -0.8579 2.6897
H 2.9157 -2.3902 1.9709
H 1.0764 -2.2087 4.4587
H 1.7355 -3.7428 3.7356
H -1.8129 0.0575 -1.1485

Harmonic vibrations (cm^-1): 24, 35, 55, 67, 75, 104, 141, 182, 213, 256, 304, 314, 357, 372, 415, 432, 448, 483, 528, 559, 607, 639, 677, 693, 742, 769, 785, 794, 813, 842, 849, 874, 941, 945, 961, 969, 1016, 1016, 1022, 1054, 1061, 1084, 1110, 1124, 1136, 1164, 1186, 1194, 1204, 1219, 1230, 1288, 1315, 1331, 1348, 1373, 1391, 1437, 1470, 1476, 1482, 1515, 1521, 1566, 1633, 1655, 1730, 1797, 3057, 3118, 3146, 3150, 3156, 3197, 3198, 3214, 3224, 3233, 3247, 3652, 3779
Zero-point energy: 146.9 kcal/mol
Entropy at 298.15 K (vibrations below 60 cm^-1 counted as 60): 514.2 J/(mol K)
Rotational constants (GHz): 1.151, 0.236, 0.207

CS(=O)(=O)C[C@@H](CC=O)C(N)=O, C6H11NO4S

23
CS(=O)(=O)C[C@@H](CC=O)C(N)=O C6H11NO4S
C -1.7901 0.5048 1.9375
S -0.4317 1.4622 1.3569
O 0.7168 1.1021 2.1535
O -0.8367 2.8339 1.2887
C -0.1551 0.9175 -0.3183
C 0.5416 -0.4459 -0.4789
C -0.0426 -1.2251 -1.6465
C -1.4484 -1.6923 -1.4313
O -2.0862 -1.5057 -0.4197
C 2.0454 -0.2615 -0.7162
N 2.7375 0.2345 0.3282
O 2.5563 -0.5458 -1.7859
H -1.5517 -0.5515 1.8721
H -1.9285 0.8131 2.9714
H -2.6682 0.7364 1.3431
H 0.4284 1.7296 -0.7549
H -1.1397 0.9268 -0.7840
H 0.4087 -1.0252 0.4377
H 0.5695 -2.1040 -1.8628
H -0.0066 -0.6395 -2.5691
H -1.8959 -2.2470 -2.2735
H 3.7088 0.4426 0.1842
H 2.2683 0.5401 1.1680

Harmonic vibrations (cm^-1): 33, 45, 72, 113, 159, 175, 187, 198, 221, 270, 290, 311, 332, 389, 452, 459, 471, 516, 612, 650, 683, 698, 722, 768, 802, 842, 922, 964, 973, 979, 1006, 1097, 1117, 1155, 1156, 1207, 1217, 1264, 1292, 1343, 1363, 1371, 1382, 1417, 1421, 1447, 1449, 1451, 1460, 1647, 1755, 1772, 2950, 3046, 3058, 3066, 3070, 3082, 3125, 3175, 3192, 3522, 3698
Zero-point energy: 113.0 kcal/mol
Entropy at 298.15 K (vibrations below 60 cm^-1 counted as 60): 474.9 J/(mol K)
Rotational constants (GHz): 0.991, 0.717, 0.474

O=C(c1cncnc1)[C@@H]1OCN[C@H]2CCC[C@@H]21, C12H15N3O2

32
O=C(c1cncnc1)[C@@H]1OCN[C@H]2CCC[C@@H]21 C12H15N3O2
O 1.1407 -2.1184 -0.2538
C 1.1669 -1.0401 0.3020
C 2.3143 -0.1108 0.0586
C 3.2967 -0.4801 -0.8613
N 4.3447 0.2899 -1.1397
C 4.4020 1.4507 -0.4816
N 3.5335 1.9127 0.4156
C 2.4929 1.1206 0.6800
C 0.0557 -0.5916 1.2451
O -0.5665 -1.6772 1.9059
C -1.4965 -2.4525 1.1268
N -2.5443 -1.6866 0.5094
C -1.9380 -0.6311 -0.2795
C -2.8839 0.3755 -0.9175
C -1.9974 1.6199 -1.1764
C -0.6439 1.3422 -0.4741
C -1.0046 0.2599 0.5373
H 3.2177 -1.4274 -1.3775
H 5.2489 2.0861 -0.7023
H 1.7899 1.4979 1.4109
H 0.5186 -0.0184 2.0494
H -0.9515 -2.9816 0.3492
H -1.9161 -3.1559 1.8390
H -3.1375 -1.2766 1.2233
H -1.3468 -1.1215 -1.0618
H -3.6800 0.6110 -0.2083
H -3.3536 -0.0104 -1.8190
H -1.8540 1.7973 -2.2401
H -2.4621 2.5136 -0.7644
H 0.0769 0.9562 -1.1979
H -0.2126 2.2386 -0.0310
H -1.6104 0.7083 1.3335

Harmonic vibrations (cm^-1): 22, 48, 77, 99, 106, 155, 177, 192, 253, 301, 332, 348, 367, 397, 411, 451, 471, 512, 553, 622, 635, 663, 728, 735, 764, 791, 797, 854, 877, 905, 916, 943, 956, 968, 992, 1003, 1020, 1025, 1032, 1062, 1089, 1106, 1123, 1132, 1151, 1167, 1186, 1191, 1200, 1220, 1240, 1256, 1271, 1282, 1286, 1312, 1331, 1340, 1347, 1358, 1369, 1385, 1395, 1412, 1421, 1454, 1466, 1494, 1495, 1502, 1519, 1522, 1601, 1627, 1747, 3000, 3015, 3044, 3046, 3066, 3072, 3095, 3098, 3111, 3126, 3158, 3183, 3196, 3198, 3492
Zero-point energy: 167.9 kcal/mol
Entropy at 298.15 K (vibrations below 60 cm^-1 counted as 60): 492.9 J/(mol K)
Rotational constants (GHz): 0.898, 0.324, 0.275